Dissociation curves, computed (isolated molecules, molecules kept rigid in the shapes that they have in contact, zero with the same shapes far apart, from a machine-learned potential, ±0.4 kJ/mol)

bromide, [Br-] and hydrogen peroxide, OO, Br···H:

distance (Å),interaction energy (kJ/mol)
1.94,-92
2.14,-115
2.34,-120
2.54,-117
2.74,-109
3.04,-95
3.34,-81
3.84,-62
4.34,-47
5.34,-30
6.34,-21
8.34,-12

CC(Br)Br and c1cnc[nH]1, Br···C:

distance (Å),interaction energy (kJ/mol)
3.42,-11
3.62,-22
3.82,-24
4.02,-23
4.22,-20
4.52,-16
4.82,-12
5.32,-7
5.82,-5
6.82,-2
7.82,-1
9.82,0